## Bond dissociation enthalpy by substituent (computed, isolated molecules, 298.15 K, machine-learned potential, ±0.5 kcal/mol)

| substituent | molecule | product | bond dissociation enthalpy (kcal/mol) |
| --- | --- | --- | --- |
| 4-aminophenyl | CS(=O)CCc1ccc(N)cc1 | [CH2]S(C)=O + [CH2]c1ccc(N)cc1 | 77.5 |
| 4-chlorophenyl | CS(=O)CCc1ccc(Cl)cc1 | [CH2]S(C)=O + [CH2]c1ccc(Cl)cc1 | 78.1 |
| 4-fluorophenyl | CS(=O)CCc1ccc(F)cc1 | [CH2]S(C)=O + [CH2]c1ccc(F)cc1 | 78.4 |
| dimethylamino | CN(C)CCS(C)=O | [CH2]N(C)C + [CH2]S(C)=O | 81.4 |
| mercapto | CS(=O)CCS | [CH2]S(C)=O + [CH2]S | 83.5 |
| dimethylphosphino | CP(C)CCS(C)=O | [CH2]P(C)C + [CH2]S(C)=O | 84.8 |
| carboxy | CS(=O)CCC(=O)O | [CH2]S(C)=O + [CH2]C(=O)O | 86.0 |
| methoxy | COCCS(C)=O | [CH2]OC + [CH2]S(C)=O | 86.8 |
| trimethylsilyl | CS(=O)CC[Si](C)(C)C | [CH2]S(C)=O + [CH2][Si](C)(C)C | 87.9 |
| methyl | CCCS(C)=O | [CH2]C + [CH2]S(C)=O | 89.2 |
| benzyl | CS(=O)CCCc1ccccc1 | [CH2]S(C)=O + [CH2]Cc1ccccc1 | 91.1 |
| 2-oxopropyl | CC(=O)CCCS(C)=O | [CH2]CC(C)=O + [CH2]S(C)=O | 91.5 |

| substituent | molecule | product | bond dissociation enthalpy (kcal/mol) |
| --- | --- | --- | --- |
| methylsulfinyl | CP(C)CCS(C)=O | CP(C)[CH]CS(C)=O + [H] | 93.8 |
| chloro | CP(C)CCCl | CP(C)[CH]CCl + [H] | 94.7 |
| chloromethyl | CP(C)CCCCl | CP(C)[CH]CCCl + [H] | 95.2 |
| aminomethyl | CP(C)CCCN | CP(C)[CH]CCN + [H] | 95.2 |
| difluoromethyl | CP(C)CCC(F)F | CP(C)[CH]CC(F)F + [H] | 95.3 |
| H | CCP(C)C | C[CH]P(C)C + [H] | 95.4 |
| 2-hydroxyethyl | CP(C)CCCCO | CP(C)[CH]CCCO + [H] | 95.4 |
| methyl | CCCP(C)C | CC[CH]P(C)C + [H] | 95.7 |
| 4-methylphenyl | Cc1ccc(CCP(C)C)cc1 | Cc1ccc(C[CH]P(C)C)cc1 + [H] | 95.8 |
| fluoro | CP(C)CCF | CP(C)[CH]CF + [H] | 95.8 |